Calculated positions (Å), relaxed positions (Å), forces (kJ/mol/Å, ±0.9) and work on the way back, half of force times distance (kJ/mol), distorted molecules. Atoms in the order of the SMILES, hydrogens last

N#CC1C=COC=C1

Positions:
N1 -0.790 -2.180 2.515
C2 -0.143 -1.379 1.585
C3 0.550 -0.528 0.598
C4 0.184 -0.928 -0.806
C5 -0.347 -0.069 -1.672
O6 -0.621 1.242 -1.416
C7 -0.324 1.671 -0.156
C8 0.209 0.923 0.807
H9 1.619 -0.690 0.768
H10 0.350 -1.946 -1.124
H11 -0.615 -0.334 -2.683
H12 -0.573 2.712 -0.029
H13 0.393 1.374 1.769

Relaxed positions:
N1 -0.682 -2.046 2.361
C2 -0.143 -1.379 1.585
C3 0.550 -0.528 0.598
C4 0.184 -0.928 -0.806
C5 -0.347 -0.069 -1.672
O6 -0.621 1.242 -1.416
C7 -0.324 1.671 -0.156
C8 0.209 0.923 0.807
H9 1.619 -0.690 0.768
H10 0.350 -1.946 -1.124
H11 -0.615 -0.334 -2.683
H12 -0.573 2.712 -0.029
H13 0.393 1.374 1.769

Forces:
N1 557.0 688.8 -800.8
C2 -561.6 -691.9 804.9
C3 3.4 5.8 -5.0
C4 -1.0 -3.0 -6.5
C5 -1.6 -1.0 -0.2
O6 -0.6 1.0 1.4
C7 -0.2 -1.9 -0.7
C8 -2.0 4.9 1.4
H9 4.3 -2.9 2.9
H10 0.4 1.1 1.5
H11 1.1 0.2 1.6
H12 -0.1 0.2 0.0
H13 0.9 -1.3 -0.6

Work:
N1 137.9
C2 0.0
C3 0.0
C4 0.0
C5 0.0
O6 0.0
C7 0.0
C8 0.0
H9 0.0
H10 0.0
H11 0.0
H12 0.0
H13 0.0

Sum of the work: 137.9 kJ/mol. Energy above the relaxed shape: 180.0 kJ/mol

COC(=O)[C@@H]1NC(=O)[C@@H]1C1CC1

Positions:
C1 1.264 -0.149 2.917
O2 1.153 -0.796 1.643
C3 1.440 -0.011 0.598
O4 1.848 1.245 0.694
C5 1.249 -0.763 -0.694
N6 1.505 0.036 -1.881
C7 0.195 0.082 -2.288
O8 -0.362 0.674 -3.172
C9 -0.239 -0.888 -1.168
C10 -1.319 -0.416 -0.242
C11 -1.502 1.054 0.031
C12 -2.514 0.309 -0.794
H13 2.279 0.207 3.073
H14 0.579 0.694 2.967
H15 1.002 -0.901 3.650
H16 1.795 -1.703 -0.652
H17 2.246 0.698 -2.049
H18 -0.457 -1.881 -1.561
H19 -1.505 -1.078 0.592
H20 -1.771 1.346 1.034
H21 -0.857 1.749 -0.487
H22 -2.519 0.512 -1.854
H23 -3.473 0.094 -0.350

Relaxed positions:
C1 1.264 -0.149 2.917
O2 1.153 -0.796 1.643
C3 1.440 -0.011 0.598
O4 1.811 1.130 0.684
C5 1.249 -0.763 -0.694
N6 1.505 0.036 -1.881
C7 0.195 0.082 -2.288
O8 -0.362 0.674 -3.172
C9 -0.239 -0.888 -1.168
C10 -1.319 -0.416 -0.242
C11 -1.502 1.054 0.031
C12 -2.514 0.309 -0.794
H13 2.279 0.207 3.073
H14 0.579 0.694 2.967
H15 1.002 -0.901 3.650
H16 1.795 -1.703 -0.652
H17 2.246 0.698 -2.049
H18 -0.457 -1.881 -1.561
H19 -1.505 -1.078 0.592
H20 -1.771 1.346 1.034
H21 -0.857 1.749 -0.487
H22 -2.519 0.512 -1.854
H23 -3.473 0.094 -0.350

Forces:
C1 0.0 7.4 16.9
O2 24.1 69.6 -52.9
C3 159.7 489.4 70.9
O4 -193.9 -598.5 -38.7
C5 11.4 41.1 4.8
N6 -1.7 -2.8 -4.7
C7 3.7 2.4 -1.2
O8 0.7 -2.6 2.8
C9 -7.7 2.9 0.0
C10 0.4 1.4 0.9
C11 0.0 1.1 -2.7
C12 2.6 0.3 0.1
H13 -0.4 -0.5 -3.6
H14 1.6 -1.3 -3.1
H15 -0.8 -3.2 0.1
H16 2.8 -1.1 4.3
H17 -1.6 -0.8 3.1
H18 1.4 -1.2 1.3
H19 -0.4 -0.8 0.5
H20 -0.2 -0.2 -0.1
H21 -0.1 -1.7 1.4
H22 -0.4 -0.2 0.2
H23 -1.1 -0.9 -0.1

Work:
C1 0.0
O2 0.0
C3 0.0
O4 38.2
C5 0.0
N6 0.0
C7 0.0
O8 0.0
C9 0.0
C10 0.0
C11 0.0
C12 0.0
H13 0.0
H14 0.0
H15 0.0
H16 0.0
H17 0.0
H18 0.0
H19 0.0
H20 0.0
H21 0.0
H22 0.0
H23 0.0

Sum of the work: 38.2 kJ/mol. Energy above the relaxed shape: 43.8 kJ/mol

C=CCC/N=C(/CCC)OC

Positions:
C1 2.851 -2.911 -1.283
C2 1.589 -2.512 -1.034
C3 0.836 -2.521 0.024
C4 0.738 -1.281 0.914
N5 0.007 -0.332 0.355
C6 -0.025 0.907 0.591
C7 -0.856 1.965 -0.326
C8 -1.463 1.342 -1.475
C9 -2.757 0.681 -0.931
O10 0.508 1.178 1.735
C11 0.371 2.582 2.258
H12 3.059 -3.003 -2.154
H13 3.214 -3.966 -0.660
H14 1.181 -1.842 -1.850
H15 1.423 -3.181 0.803
H16 -0.125 -3.008 -0.051
H17 0.265 -1.617 2.041
H18 1.808 -0.999 1.267
H19 -1.421 2.307 0.328
H20 0.010 2.579 -0.423
H21 -1.837 2.450 -2.077
H22 -0.888 0.866 -1.772
H23 -3.463 1.257 -0.481
H24 -2.576 -0.145 -0.375
H25 -3.411 0.266 -1.995
H26 0.898 2.680 3.229
H27 -0.594 2.881 2.378
H28 0.767 3.198 1.588

Relaxed positions:
C1 2.720 -3.157 -1.342
C2 1.610 -2.473 -1.063
C3 0.835 -2.601 0.210
C4 0.732 -1.274 0.952
N5 0.001 -0.310 0.140
C6 -0.091 0.874 0.571
C7 -0.794 1.951 -0.209
C8 -1.546 1.430 -1.427
C9 -2.814 0.675 -1.059
O10 0.476 1.208 1.768
C11 0.448 2.556 2.211
H12 3.249 -3.014 -2.273
H13 3.124 -3.880 -0.646
H14 1.230 -1.753 -1.777
H15 1.306 -3.345 0.856
H16 -0.178 -2.945 -0.012
H17 0.219 -1.419 1.906
H18 1.733 -0.899 1.184
H19 -1.485 2.483 0.450
H20 -0.045 2.686 -0.518
H21 -1.799 2.283 -2.060
H22 -0.882 0.783 -1.999
H23 -3.507 1.320 -0.517
H24 -2.579 -0.183 -0.433
H25 -3.325 0.313 -1.951
H26 1.013 2.571 3.137
H27 -0.568 2.894 2.408
H28 0.920 3.225 1.493

Forces:
C1 -301.2 -402.7 1113.1
C2 406.5 281.1 -803.0
C3 -217.9 -281.6 1014.5
C4 196.9 -248.6 478.2
N5 -247.7 266.9 -450.6
C6 -233.3 -209.9 -159.4
C7 785.0 -416.6 -37.7
C8 -1831.1 1642.1 807.0
C9 -34.9 -106.3 -723.3
O10 106.6 414.3 367.7
C11 149.9 -359.8 192.7
H12 331.0 -17.8 -1021.9
H13 -60.5 333.4 -110.7
H14 39.9 -64.1 39.3
H15 -106.5 33.6 -110.0
H16 -43.3 19.2 -37.1
H17 89.5 56.3 -270.4
H18 -135.2 -8.6 -78.6
H19 -537.6 370.5 522.5
H20 17.4 136.3 -108.7
H21 117.3 -361.5 70.0
H22 1512.5 -1346.5 -983.9
H23 -141.0 216.3 125.9
H24 74.3 -244.7 157.5
H25 173.6 88.6 298.9
H26 -22.9 -52.3 -75.6
H27 -283.5 16.9 43.7
H28 196.8 245.6 -260.2

Work:
C1 36.4
C2 21.4
C3 105.7
C4 7.6
N5 52.1
C6 12.8
C7 25.0
C8 167.6
C9 47.6
O10 10.6
C11 5.9
H12 92.3
H13 16.3
H14 -0.4
H15 0.6
H16 1.0
H17 21.8
H18 7.9
H19 81.7
H20 12.0
H21 33.0
H22 172.1
H23 7.6
H24 0.0
H25 16.1
H26 5.0
H27 -2.9
H28 30.7

Sum of the work: 987.6 kJ/mol. Energy above the relaxed shape: 951.8 kJ/mol

CN(C)/C=C\c1ccco1

Positions:
C1 1.707 -0.802 -2.373
N2 0.886 -0.307 -1.284
C3 0.174 0.879 -1.644
C4 1.542 -0.240 -0.057
C5 1.006 -0.083 1.171
C6 -0.431 0.020 1.476
C7 -1.582 -0.297 0.850
C8 -2.623 -0.071 1.814
C9 -2.067 0.289 2.906
O10 -0.674 0.370 2.792
H11 1.120 -0.938 -3.253
H12 2.466 -0.067 -2.570
H13 2.177 -1.707 -2.073
H14 0.844 1.714 -1.958
H15 -0.502 0.707 -2.503
H16 -0.463 1.212 -0.837
H17 2.590 -0.421 -0.091
H18 1.665 -0.007 2.028
H19 -1.645 -0.651 -0.174
H20 -3.658 -0.278 1.669
H21 -2.386 0.584 3.919

Relaxed positions:
C1 1.708 -0.776 -2.349
N2 0.865 -0.314 -1.262
C3 0.144 0.899 -1.631
C4 1.538 -0.258 -0.036
C5 0.986 -0.066 1.177
C6 -0.416 0.000 1.504
C7 -1.580 -0.304 0.856
C8 -2.636 -0.097 1.796
C9 -2.044 0.319 2.942
O10 -0.696 0.383 2.789
H11 1.098 -0.933 -3.236
H12 2.498 -0.053 -2.597
H13 2.171 -1.722 -2.081
H14 0.836 1.703 -1.913
H15 -0.503 0.686 -2.481
H16 -0.469 1.243 -0.805
H17 2.611 -0.410 -0.083
H18 1.659 -0.001 2.020
H19 -1.658 -0.657 -0.156
H20 -3.690 -0.239 1.639
H21 -2.422 0.598 3.907

Forces:
C1 -9.3 80.0 84.1
N2 -39.0 -40.8 16.6
C3 -60.2 90.3 -97.0
C4 -25.9 -33.7 38.9
C5 -104.5 34.9 -28.5
C6 173.3 -16.9 84.7
C7 -10.8 4.5 -66.0
C8 -168.8 -157.2 -347.7
C9 278.9 183.2 496.1
O10 -123.4 -14.1 -87.5
H11 -42.1 -20.5 -47.6
H12 68.4 37.3 -44.4
H13 29.0 -81.8 7.4
H14 -16.1 -35.4 30.0
H15 34.0 -18.8 30.5
H16 6.3 15.3 21.1
H17 82.2 -7.2 -9.8
H18 -4.2 -5.9 -16.7
H19 -14.7 11.4 33.5
H20 -43.4 9.3 -7.5
H21 -9.8 -34.0 -90.2

Work:
C1 2.0
N2 0.7
C3 1.2
C4 0.8
C5 1.3
C6 2.7
C7 -0.2
C8 6.3
C9 14.9
O10 1.4
H11 0.0
H12 2.0
H13 0.5
H14 0.9
H15 0.5
H16 0.6
H17 0.8
H18 0.1
H19 0.4
H20 1.0
H21 0.5

Sum of the work: 38.1 kJ/mol. Energy above the relaxed shape: 36.8 kJ/mol

COC[C@@H](CC=O)c1ccc(OC)cc1

Positions:
C1 3.309 1.720 -1.349
O2 2.320 0.737 -1.408
C3 1.050 1.323 -1.580
C4 0.002 0.261 -1.503
C5 0.298 -0.911 -2.243
C6 0.512 -0.840 -3.671
O7 0.303 0.226 -4.291
C8 -0.405 -0.035 -0.022
C9 -1.727 0.038 0.335
C10 -2.139 -0.298 1.638
C11 -1.233 -0.669 2.589
O12 -1.333 -0.999 3.854
C13 -2.818 -0.963 4.297
C14 0.228 -0.737 2.213
C15 0.589 -0.313 0.870
H16 3.358 2.222 -2.475
H17 3.205 2.557 -0.672
H18 4.365 1.197 -1.224
H19 0.974 1.868 -2.541
H20 0.935 2.133 -0.798
H21 -0.887 0.737 -1.982
H22 1.320 -1.380 -1.819
H23 -0.352 -1.750 -2.005
H24 1.016 -1.772 -4.191
H25 -2.500 0.318 -0.358
H26 -3.116 -0.251 1.895
H27 -3.226 -0.011 4.230
H28 -3.428 -1.693 3.627
H29 -2.805 -1.186 5.325
H30 0.883 -1.003 2.855
H31 1.572 -0.408 0.651

Relaxed positions:
C1 3.338 1.761 -1.419
O2 2.316 0.796 -1.331
C3 1.046 1.365 -1.591
C4 -0.033 0.290 -1.485
C5 0.379 -0.985 -2.220
C6 0.558 -0.827 -3.702
O7 0.272 0.164 -4.331
C8 -0.417 -0.026 -0.058
C9 -1.748 0.011 0.338
C10 -2.139 -0.303 1.641
C11 -1.173 -0.665 2.572
O12 -1.432 -0.994 3.867
C13 -2.787 -0.980 4.268
C14 0.171 -0.705 2.193
C15 0.540 -0.393 0.897
H16 3.365 2.214 -2.414
H17 3.196 2.553 -0.677
H18 4.280 1.255 -1.228
H19 1.039 1.797 -2.595
H20 0.840 2.161 -0.866
H21 -0.913 0.696 -1.988
H22 1.307 -1.387 -1.809
H23 -0.376 -1.764 -2.076
H24 0.966 -1.714 -4.222
H25 -2.507 0.291 -0.381
H26 -3.184 -0.258 1.904
H27 -3.223 0.016 4.162
H28 -3.377 -1.694 3.690
H29 -2.794 -1.267 5.314
H30 0.906 -0.987 2.933
H31 1.583 -0.424 0.618

Forces:
C1 280.0 -21.1 -387.4
O2 25.7 27.6 62.8
C3 47.2 172.4 18.9
C4 -278.7 294.8 204.8
C5 322.1 -455.4 102.8
C6 69.8 185.3 -285.9
O7 44.0 -260.1 79.1
C8 9.5 94.5 -290.5
C9 -23.9 -50.1 85.7
C10 184.8 9.0 -52.5
C11 573.3 -17.7 -186.6
O12 -440.9 -6.4 225.2
C13 168.9 -242.6 -203.0
C14 -652.9 320.4 -647.6
C15 -264.1 -196.7 479.0
H16 4.1 -87.1 252.1
H17 -45.0 -16.3 57.7
H18 -222.8 101.4 -0.6
H19 32.0 -42.6 15.4
H20 -25.7 -90.9 -46.0
H21 34.3 -22.9 36.8
H22 -172.5 88.5 -86.9
H23 -46.3 -5.0 -9.4
H24 -106.6 147.1 71.3
H25 3.0 4.2 -31.1
H26 -287.3 24.3 51.0
H27 -37.0 186.4 -62.8
H28 114.6 106.8 137.5
H29 9.1 -85.4 97.3
H30 409.6 -168.5 420.5
H31 271.8 5.9 -107.4

Work:
C1 17.2
O2 3.2
C3 3.4
C4 11.0
C5 31.1
C6 7.2
O7 5.8
C8 5.6
C9 1.1
C10 -0.1
C11 18.7
O12 23.3
C13 7.6
C14 30.2
C15 20.8
H16 8.1
H17 0.1
H18 12.4
H19 2.1
H20 1.5
H21 -0.1
H22 0.4
H23 0.9
H24 5.8
H25 0.3
H26 9.9
H27 4.6
H28 7.2
H29 3.0
H30 19.8
H31 3.2

Sum of the work: 265.3 kJ/mol. Energy above the relaxed shape: 270.6 kJ/mol